Calculated geometry (isolated molecules, Å, at the energy minimum)

40
C10H25N3SSi
H 1.540 -0.215 4.259
N 1.121 0.445 0.540
H 0.507 2.769 -2.663
H 2.550 0.810 3.246
C -0.892 -1.020 -1.203
H -1.319 1.030 -1.709
H 2.435 -0.922 2.917
N 1.351 0.612 -1.868
H -0.917 1.587 3.710
H 1.624 2.815 -0.469
H -0.493 -1.576 -0.353
C 0.578 2.522 -0.652
H -1.385 1.991 2.064
S -2.622 -1.518 -1.393
H 2.116 0.616 0.582
H -1.452 0.681 0.006
H 1.808 -1.397 -1.318
C 1.871 -0.044 3.234
H 2.016 -0.974 -3.025
C 0.559 0.990 -0.700
H -1.862 -3.692 -2.143
H -0.441 -0.784 -3.289
C -0.746 -1.207 2.220
H 2.294 0.963 -1.747
C 1.384 -0.820 -2.151
H -1.091 -1.309 3.251
H -1.956 -3.591 -0.365
C -2.433 -3.306 -1.302
H -0.015 -2.375 -2.646
H -0.238 -2.134 1.948
C -0.531 1.761 2.703
H -1.631 -1.106 1.589
H -0.001 2.848 0.212
C -0.030 -1.307 -2.424
C -0.866 0.471 -0.891
N 0.002 3.107 -1.854
H -3.433 -3.734 -1.332
H 0.075 4.114 -1.834
Si 0.411 0.256 2.111
H 0.110 2.643 2.738

Structure: CS[C@H]1CCN[C@](CN)(N[Si](C)(C)C)C1

44
C14H26N2S2
C -2.279 -0.240 1.432
H 2.355 -1.371 3.101
C -0.194 2.500 -1.691
C -3.321 0.647 -0.654
H 4.908 0.764 1.325
H -4.375 0.214 1.183
H 4.946 -1.702 1.527
H 3.215 -2.881 2.846
H -2.072 0.754 1.829
H -3.127 1.681 -0.356
H 2.981 0.996 -0.246
N 0.123 -0.700 -1.366
S -4.842 0.638 -1.638
H 1.902 -1.560 -1.608
H -5.309 2.021 -3.490
C -4.419 1.868 -2.884
C 2.993 -1.912 2.396
H 3.378 0.830 2.183
H 2.828 -2.724 0.409
H -1.186 2.742 -2.067
C -2.128 0.095 -1.417
C 3.982 0.217 1.507
H -2.405 -0.909 2.284
H 1.296 -2.640 1.271
H -3.612 1.526 -3.528
C -3.553 -0.195 0.594
H 4.800 -0.971 3.117
C 1.929 -0.762 0.420
C 3.223 0.028 0.198
H -1.174 -1.671 0.475
H -2.348 -0.927 -1.738
H -1.920 0.665 -2.321
C -0.860 0.016 -0.558
C 4.277 -1.123 2.171
H 1.267 -0.194 1.069
H 0.336 1.873 -2.405
C 2.231 -2.107 1.089
H -3.834 -1.209 0.292
H 0.362 3.423 -1.545
H -4.147 2.812 -2.413
C 1.270 -1.010 -0.904
S -0.263 1.695 -0.079
N -1.089 -0.686 0.702
H 3.857 -0.510 -0.515

Structure: CS[C@H]1CCN[C@](/N=C\C2CCCCC2)(SC)C1

37
C11H22N2OS
H -2.076 2.754 0.585
H -2.052 4.885 2.335
C 3.006 -3.408 0.028
H 4.002 -3.801 0.219
C 0.386 -3.141 -1.956
H -0.179 2.078 -0.823
H 0.646 3.685 1.592
O -1.514 3.145 3.306
H -2.305 -1.305 -1.273
H -2.212 1.375 2.538
H 2.748 -2.714 0.824
C 0.936 -1.022 -0.738
N -1.042 0.368 -0.041
N -1.364 -1.655 -1.143
C -0.994 -2.559 -2.224
H -1.737 -3.354 -2.279
H 0.907 -1.510 0.240
S 3.101 -2.583 -1.571
H -1.107 -0.148 0.829
C -1.333 2.014 2.458
C -0.473 -0.514 -1.042
H -0.545 4.952 3.265
H 2.303 -4.237 0.012
H -0.980 -2.050 -3.201
C 1.396 -2.011 -1.804
H -0.454 1.447 2.791
H 1.637 -0.188 -0.685
H 0.345 -3.728 -1.036
H -0.457 4.593 0.545
C -0.405 3.872 1.359
H 0.679 1.476 0.593
H -0.434 0.062 -1.983
C -0.321 1.617 0.157
C -1.108 2.554 1.050
H 1.462 -1.481 -2.760
C -1.147 4.333 2.603
H 0.685 -3.802 -2.769

Structure: CS[C@H]1CCN[C@@H](NC[C@@H]2CCOC2)C1

40
C14H20N4OS
H 0.589 2.584 -0.778
H 2.200 1.984 0.986
H 0.278 -1.593 0.092
H 2.736 -1.720 0.413
H 1.361 1.459 -1.895
C -2.372 -1.809 2.456
N -1.930 -0.922 1.564
H -3.729 0.867 -0.168
H 0.368 -1.828 -3.511
N -1.790 -2.110 3.612
H 1.978 -0.570 1.498
H -0.131 0.551 -3.215
S -2.022 1.908 -1.515
H -2.760 2.010 0.798
H -3.944 2.615 -0.368
H -1.757 -0.335 -0.796
C -0.289 0.829 1.037
C -0.717 -0.178 -2.655
C 3.148 0.358 -0.054
C 2.230 -0.751 0.449
C 2.420 1.696 -0.044
H 3.474 0.126 -1.070
H 1.852 -2.042 -1.717
H -1.641 -0.350 -3.207
H 3.059 2.476 -0.458
C 0.190 0.515 -0.374
H -0.148 -1.643 4.772
C 0.943 -0.840 -0.367
H -0.577 -2.238 -2.070
C 0.069 -1.470 -2.527
C 1.121 1.637 -0.846
H -3.287 -2.334 2.212
C -0.816 -0.286 1.930
C -1.078 0.372 -1.276
O -0.298 1.941 1.511
N -0.140 -0.496 3.060
H 4.040 0.407 0.572
C -0.671 -1.426 3.850
N 1.262 -1.220 -1.736
C -3.220 1.828 -0.169

Structure: CS[C@H]1CCN[C@H]2CCCC[C@]21C(=O)c1ncncn1

40
C14H20N4OS
N 0.908 2.776 0.039
H -0.151 -1.739 -0.623
H 0.387 1.489 2.447
H 0.707 0.619 -3.424
H 3.707 -2.686 0.504
H -0.766 -1.305 -2.985
C -0.276 0.801 -2.981
N -1.457 -1.595 1.725
C 0.714 1.616 -0.817
C -1.153 0.518 0.517
C -0.748 -0.470 -2.283
S 2.874 -0.483 0.538
H -4.860 -1.988 0.228
H 2.393 -2.548 1.682
H -1.909 -3.324 2.755
C 1.212 0.035 1.093
H 2.027 -2.678 -0.056
H 1.181 -0.980 -1.478
H 2.796 2.311 0.764
N -3.178 -0.801 0.301
C -3.882 -1.867 0.672
C -2.275 -2.601 2.038
H 0.004 3.065 0.391
H 2.068 1.068 2.774
H 1.704 1.352 -1.211
C 1.791 2.486 1.161
O -1.673 1.584 0.756
C -1.971 -0.720 0.861
H 0.244 2.845 -2.489
C 2.717 -2.273 0.681
C 1.352 1.274 1.979
H 0.828 -0.800 1.677
H -0.952 1.055 -3.799
N -3.493 -2.798 1.543
C 0.235 0.332 -0.087
C -0.176 1.965 -2.002
H -1.171 2.240 -1.645
H 1.849 3.370 1.795
C 0.167 -0.813 -1.108
H -1.776 -0.332 -1.934

Structure: CS[C@H]1CCN[C@@H]2CCCC[C@]21C(=O)c1ncncn1

47
C16H25FN4S
H -4.917 -0.391 -2.033
F 0.408 1.922 1.603
C -0.533 -0.035 -0.565
N 0.397 -0.496 0.174
C -2.916 -0.120 -1.287
H -4.863 -2.833 -1.905
C -3.950 1.902 -2.135
H 3.047 2.249 1.191
N 2.104 -0.877 3.283
C -4.023 -0.879 -1.677
H -3.728 2.962 -2.237
H 2.922 -0.404 3.645
C -3.995 -2.267 -1.596
H -3.794 1.822 0.525
H 0.921 0.763 3.725
H 4.063 -2.056 0.759
H -2.852 -4.003 -1.045
H 2.457 1.200 -2.385
C -1.761 -0.791 -0.841
C 2.522 -1.816 2.249
H -0.456 0.946 -1.042
C -2.844 1.930 -0.016
C -2.870 -2.925 -1.113
N 2.707 1.724 1.984
C 3.405 0.666 -2.417
H -3.966 1.454 -3.127
C 1.570 0.351 0.332
C 3.475 -1.245 1.192
C 1.515 1.020 1.710
H -0.855 -2.665 -0.396
C -1.759 -2.182 -0.741
H 2.597 2.332 2.784
H 4.181 -0.583 1.700
S 4.124 0.490 -0.775
H -2.636 2.990 -0.147
H -4.949 1.808 -1.688
H 4.109 1.240 -3.013
H 3.261 -0.310 -2.877
H 0.198 -0.392 2.611
H 2.501 -1.227 -0.714
H 1.536 1.183 -0.384
N -2.909 1.293 -1.330
C 1.128 0.109 2.875
C 2.822 -0.494 0.028
H 3.033 -2.639 2.750
H -2.051 1.501 0.589
H 1.626 -2.226 1.781

Structure: CS[C@H]1CCNC[C@](N)(F)[C@@H]1/N=C/c1ccccc1N(C)C